**Effects of one substituent (calculated, isolated molecules, 298.15 K, from a machine-learned potential, ±0.02 eV)**

Bond dissociation enthalpy:

substituent: molecule | product | bond dissociation enthalpy (eV)
formyl: C#Cc1ccccc1C=O | C#Cc1c[c]ccc1C=O + [H] | 4.901
cyclopropyl: C#Cc1ccccc1C1CC1 | C#Cc1c[c]ccc1C1CC1 + [H] | 4.904
aminomethyl: C#Cc1ccccc1CN | C#Cc1c[c]ccc1CN + [H] | 4.905
methylthio: C#Cc1ccccc1SC | C#Cc1c[c]ccc1SC + [H] | 4.906
methyl: C#Cc1ccccc1C | C#Cc1c[c]ccc1C + [H] | 4.906
ethynyl: C#Cc1ccccc1C#C | C#Cc1c[c]ccc1C#C + [H] | 4.908
cyano: C#Cc1ccccc1C#N | C#Cc1c[c]ccc1C#N + [H] | 4.914
bromo: C#Cc1ccccc1Br | C#Cc1c[c]ccc1Br + [H] | 4.922
nitro: C#Cc1ccccc1[N+](=O)[O-] | C#Cc1c[c]ccc1[N+](=O)[O-] + [H] | 4.923
fluoro: C#Cc1ccccc1F | C#Cc1c[c]ccc1F + [H] | 4.935
hydroxy: C#Cc1ccccc1O | C#Cc1c[c]ccc1O + [H] | 4.938
amino: C#Cc1ccccc1N | C#Cc1c[c]ccc1N + [H] | 4.939

hydroxy: CN(C)C(O)c1ccccc1 | CN(C)C(O)c1[c]cccc1 + [H] | 4.857
methyl: CC(c1ccccc1)N(C)C | CC(c1[c]cccc1)N(C)C + [H] | 4.881
4-aminophenyl: CN(C)C(c1ccccc1)c1ccc(N)cc1 | CN(C)C(c1[c]cccc1)c1ccc(N)cc1 + [H] | 4.884
H: CN(C)Cc1ccccc1 | CN(C)Cc1[c]cccc1 + [H] | 4.886
methoxy: COC(c1ccccc1)N(C)C | COC(c1[c]cccc1)N(C)C + [H] | 4.902
formyl: CN(C)C(C=O)c1ccccc1 | CN(C)C(C=O)c1[c]cccc1 + [H] | 4.912

Deprotonation enthalpy:

substituent: molecule | product | deprotonation enthalpy (eV)
cyano: N#CCNCC=O | N#CC[N-]CC=O | 15.742
hydroxymethyl: O=CCNCCO | O=CC[N-]CCO | 15.968
acetyl: CC(=O)CNCC=O | CC(=O)C[N-]CC=O | 16.054
aminomethyl: NCCNCC=O | NCC[N-]CC=O | 16.179
ethynyl: C#CCNCC=O | C#CC[N-]CC=O | 16.182
phenyl: O=CCNCc1ccccc1 | O=CC[N-]Cc1ccccc1 | 16.183
methoxy: COCNCC=O | COC[N-]CC=O | 16.204
tert-butyl: CC(C)(C)CNCC=O | CC(C)(C)C[N-]CC=O | 16.236
amino: NCNCC=O | NC[N-]CC=O | 16.265
vinyl: C=CCNCC=O | C=CC[N-]CC=O | 16.315
cyclopropyl: O=CCNCC1CC1 | O=CC[N-]CC1CC1 | 16.361
ethyl: CCCNCC=O | CCC[N-]CC=O | 16.368